Electron affinities of radicals, computed (isolated molecules, 298.15 K, ±0.4 kcal/mol)

radical: anion; electron affinity (kcal/mol)
N#C[CH]P[N+](=O)[O-]: N#C[CH-]P[N+](=O)[O-]; 77.7
[NH]C(=O)CP: [NH-]C(=O)CP; 70.6
NC(=O)[CH]P: NC(=O)[CH-]P; 45.3